## Reaction thermochemistry (computed, gas phase, 298.15 K, ±0.016 to 0.04 eV)

reaction                                                                                      ΔH (eV)  ΔG (eV)
O=C=NCCF + methane (C) ⇌ CCN=C=O + fluoromethane (CF)                                         0.226    0.167
O=C=NCCF + methane (C) ⇌ CCF + CN=C=O                                                         0.142    0.038
OC1=CC1 + hydrogen ([H][H]) ⇌ hydroxycyclopropane (OC1CC1)                                    -2.235   -1.837
OC1=CC1 + hydrogen chloride (Cl) ⇌ OC1CC1Cl                                                   -1.537   -1.062
O=C(C=CO)CC(F)(F)F + methane (C) ⇌ CCC(=O)C=CO + fluoroform (FC(F)F)                          0.231    0.146
O=C(C=CO)CC(F)(F)F + water (O) ⇌ O=C(CC(F)(F)F)C(O)CO                                         0.081    0.559
Nc1nnn(CCO)n1 ⇌ Nc1nnn(CC=O)n1 + hydrogen ([H][H])                                            0.963    0.544
Nc1nnn(CCO)n1 ⇌ C=Cn1nnc(N)n1 + water (O)                                                     0.409    -0.075
CC(=O)CNS(=O)(=O)c1cccc(C(C)C)c1 + methane (C) ⇌ ethane (CC) + CC(C)c1cccc(S(=O)(=O)NCC=O)c1  0.493    0.460
CC(=O)CNS(=O)(=O)c1cccc(C(C)C)c1 + methanol (CO) ⇌ COC(C)(O)CNS(=O)(=O)c1cccc(C(C)C)c1        -0.414   0.166
isobutene (C=C(C)C) + hydrogen ([H][H]) ⇌ isobutane (CC(C)C)                                  -1.214   -0.819
isobutene (C=C(C)C) + hydrogen chloride (Cl) ⇌ CC(C)CCl                                       -0.553   -0.107